Calculated proton affinities (isolated molecules, 298.15 K, machine-learned potential, ±1.9 kJ/mol):

2-cyanothiophene, N#Cc1cccs1:

ion formed: atom, proton affinity (kJ/mol)
[NH+]#Cc1cccs1: N, 809.2

CC(C#N)CCCl:

CC(C#[NH+])CCCl: N, 804.6

COc1ccc(CC(=O)C=C(O)N(C)C)cc1:

COc1ccc(CC(=[OH+])C=C(O)N(C)C)cc1: O, 954.6
COc1ccc(CC(=O)C=C(O)[NH+](C)C)cc1: N, 891.1
C[OH+]c1ccc(CC(=O)C=C(O)N(C)C)cc1: O, 808.9

CC(C)(C)c1ccncc1C(F)(F)F:

CC(C)(C)c1cc[nH+]cc1C(F)(F)F: N, 922.4

c1nsc2c1CCCN2:

c1[nH+]sc2c1CCCN2: N, 951.0
c1nsc2c1CCC[NH2+]2: N, 874.0

CC=C=CO:

CC=C=C[OH2+]: O, 758.0